Reaction energies (computed, gas phase, 298.15 K, ±0.6 kcal/mol)

reaction	type	ΔH (kcal/mol)	Gibbs energy of reaction (kcal/mol)
CC(CS(C)(=O)=O)[N+](=O)[O-] + 3 [H][H] (hydrogen) → CC(N)CS(C)(=O)=O + 2 O (water)	reduction of the nitro group with hydrogen	-105.5	-101.9
CC(CS(C)(=O)=O)[N+](=O)[O-] + ClCl (chlorine) → CC(C(Cl)S(C)(=O)=O)[N+](=O)[O-] + Cl (hydrogen chloride)	chlorination of a saturated carbon	-23.6	-23.0